**Bond dissociation enthalpy by substituent, calculated (isolated molecules, 298.15 K, ±0.02 eV)**

substituent: molecule; product; bond dissociation enthalpy (eV)
2-furyl: C=C(C)CC(OC(C)=O)c1ccco1; [CH2]C(=C)C + CC(=O)O[CH]c1ccco1; 2.798
4-methoxyphenyl: C=C(C)CC(OC(C)=O)c1ccc(OC)cc1; [CH2]C(=C)C + COc1ccc([CH]OC(C)=O)cc1; 2.823
acetamido: C=C(C)CC(NC(C)=O)OC(C)=O; [CH2]C(=C)C + CC(=O)N[CH]OC(C)=O; 3.231
isopropyl: C=C(C)CC(OC(C)=O)C(C)C; [CH2]C(=C)C + CC(=O)O[CH]C(C)C; 3.318
methyl: C=C(C)CC(C)OC(C)=O; [CH2]C(=C)C + C[CH]OC(C)=O; 3.319
H: C=C(C)CCOC(C)=O; [CH2]C(=C)C + [CH2]OC(C)=O; 3.334
aminomethyl: C=C(C)CC(CN)OC(C)=O; [CH2]C(=C)C + CC(=O)O[CH]CN; 3.390